# Electron affinities of radicals (calculated, gas phase, 298.15 K, from a machine-learned potential, ±1.9 kJ/mol)

{"radical": "CC(C)(C)CC=C[NH]", "anion": "CC(C)(C)CC=C[NH-]", "electron_affinity_kj_per_mol": 119}
{"radical": "CC(C)(C)CC=C[O]", "anion": "CC(C)(C)CC=C[O-]", "electron_affinity_kj_per_mol": 178}
{"radical": "[CH2]S(=O)(=O)C=CCC(C)(C)C", "anion": "[CH2-]S(=O)(=O)C=CCC(C)(C)C", "electron_affinity_kj_per_mol": 221}